**Conformers (calculated, isolated molecules, atoms numbered as in the SMILES, hydrogens last, machine-learned potential, ±0.1 kcal/mol)**

CC(=O)Oc1cncc(O)c1

| conformer | shape | energy above the lowest (kcal/mol) |
| --- | --- | --- |
| 1 | C1-C2-O4-C5 -179°; C2-O4-C5-C6 132°; C8-C9-O10-H17 -177° | 0.00 |
| 2 | C1-C2-O4-C5 180°; C2-O4-C5-C6 62°; C8-C9-O10-H17 0° | 0.00 |
| 3 | C1-C2-O4-C5 -179°; C2-O4-C5-C6 69°; C8-C9-O10-H17 -179° | 0.68 |
| 4 | C1-C2-O4-C5 1°; C2-O4-C5-C6 92°; C8-C9-O10-H17 1° | 3.98 |
| 5 | C1-C2-O4-C5 2°; C2-O4-C5-C6 85°; C8-C9-O10-H17 179° | 4.53 |

18
CC(=O)Oc1cncc(O)c1 conformer 1, 0.00 kcal/mol
C -2.3081 -1.8419 -1.7372
C -1.4124 -1.3235 -0.6558
O -1.4418 -1.6332 0.5008
O -0.5307 -0.4220 -1.1804
C 0.4029 0.1662 -0.3408
C 1.7187 0.1754 -0.7716
N 2.6873 0.7806 -0.0817
C 2.3656 1.3836 1.0580
C 1.0631 1.4149 1.5552
O 0.8570 2.0633 2.7323
C 0.0478 0.7980 0.8410
H -1.7084 -2.3049 -2.5176
H -2.9995 -2.5618 -1.3157
H -2.8516 -1.0136 -2.1867
H 1.9874 -0.3127 -1.6980
H 3.1581 1.8662 1.6133
H -0.0620 1.9694 2.9921
H -0.9734 0.7958 1.1927

18
CC(=O)Oc1cncc(O)c1 conformer 2, 0.00 kcal/mol
C 1.7557 0.5164 3.0053
C 0.6677 0.6248 1.9834
O -0.4116 1.1159 2.1421
O 1.0743 0.0521 0.8087
C 0.1796 0.0621 -0.2512
C -0.2743 1.2545 -0.8034
N -1.0760 1.2733 -1.8641
C -1.4451 0.1094 -2.3992
C -1.0294 -1.1209 -1.9019
O -1.4061 -2.3070 -2.4498
C -0.1911 -1.1501 -0.7957
H 2.7010 0.8471 2.5834
H 1.4929 1.1111 3.8723
H 1.8677 -0.5268 3.2950
H 0.0117 2.2043 -0.3758
H -2.0994 0.1557 -3.2631
H -1.9753 -2.1374 -3.2039
H 0.1578 -2.0843 -0.3820

18
CC(=O)Oc1cncc(O)c1 conformer 3, 0.68 kcal/mol
C 2.7886 -0.9898 -1.7796
C 1.3842 -0.9881 -1.2621
O 0.4740 -1.6512 -1.6654
O 1.2669 -0.0884 -0.2368
C 0.0255 0.0107 0.3757
C -0.4776 -1.0242 1.1470
N -1.6349 -0.9156 1.7997
C -2.3153 0.2231 1.7003
C -1.8720 1.3064 0.9442
O -2.6517 2.4200 0.9230
C -0.6701 1.2008 0.2597
H 3.4816 -1.1805 -0.9635
H 2.8871 -1.7485 -2.5469
H 3.0235 -0.0102 -2.1910
H 0.0618 -1.9568 1.2348
H -3.2505 0.2977 2.2382
H -2.2459 3.0855 0.3639
H -0.2751 2.0090 -0.3413

18
CC(=O)Oc1cncc(O)c1 conformer 4, 3.98 kcal/mol
C 1.0433 2.1914 -0.3221
C 1.0319 1.6014 -1.7038
O 1.5276 2.1028 -2.6669
O 0.4024 0.3883 -1.8575
C -0.1975 -0.2248 -0.7754
C -1.5418 0.0088 -0.5123
N -2.1802 -0.5898 0.4912
C -1.4965 -1.4435 1.2509
C -0.1527 -1.7441 1.0387
O 0.5375 -2.6245 1.8081
C 0.5195 -1.1214 -0.0038
H 0.0281 2.3387 0.0419
H 1.5451 1.5224 0.3745
H 1.5649 3.1401 -0.3671
H -2.1060 0.6912 -1.1337
H -2.0383 -1.9163 2.0630
H -0.0467 -2.9859 2.4793
H 1.5593 -1.3347 -0.2050

CC(=O)Oc1cncc(OC(C)=O)c1

| conformer | shape | energy above the lowest (kcal/mol) |
| --- | --- | --- |
| 1 | C1-C2-O4-C5 180°; C2-O4-C5-C6 130°; C8-C9-O10-C11 131°; C9-O10-C11-C12 180° | 0.00 |
| 2 | C1-C2-O4-C5 -179°; C2-O4-C5-C6 67°; C8-C9-O10-C11 130°; C9-O10-C11-C12 -178° | 0.53 |
| 3 | C1-C2-O4-C5 -179°; C2-O4-C5-C6 -59°; C8-C9-O10-C11 132°; C9-O10-C11-C12 179° | 0.65 |
| 4 | C1-C2-O4-C5 -180°; C2-O4-C5-C6 -63°; C8-C9-O10-C11 -63°; C9-O10-C11-C12 -180° | 0.99 |
| 5 | C1-C2-O4-C5 179°; C2-O4-C5-C6 126°; C8-C9-O10-C11 -103°; C9-O10-C11-C12 4° | 3.83 |

CC(=O)c1cncc(Br)c1

| conformer | shape | energy above the lowest (kcal/mol) |
| --- | --- | --- |
| 1 | C1-C2-C4-C5 0° | 0.00 |
| 2 | C1-C2-C4-C5 -179° | 0.72 |

16
CC(=O)c1cncc(Br)c1 conformer 1, 0.00 kcal/mol
C -0.9766 -0.7453 2.3450
C -0.7513 -1.1649 0.9173
O -1.0959 -2.2556 0.5131
C -0.0827 -0.2014 -0.0129
C 0.3469 1.0610 0.3867
N 0.9458 1.9333 -0.4296
C 1.1392 1.5615 -1.6923
C 0.7441 0.3160 -2.1793
Br 1.0687 -0.1131 -3.9838
C 0.1227 -0.5844 -1.3383
H -0.0267 -0.5158 2.8275
H -1.4696 -1.5545 2.8731
H -1.5927 0.1526 2.3862
H 0.2080 1.3962 1.4056
H 1.6234 2.2734 -2.3470
H -0.2032 -1.5589 -1.6714

16
CC(=O)c1cncc(Br)c1 conformer 2, 0.72 kcal/mol
C -2.1484 -1.3569 0.0640
C -0.9658 -1.1510 -0.8454
O -0.8681 -1.7385 -1.9019
C 0.1016 -0.1933 -0.4165
C 1.1990 0.0183 -1.2544
N 2.1983 0.8504 -0.9673
C 2.1400 1.5155 0.1889
C 1.0884 1.3673 1.0846
Br 1.0863 2.3462 2.6936
C 0.0476 0.5024 0.7877
H -2.6722 -0.4152 0.2283
H -1.8234 -1.7281 1.0361
H -2.8207 -2.0740 -0.3947
H 1.2551 -0.5153 -2.1927
H 2.9563 2.1896 0.4106
H -0.7739 0.3826 1.4788

CC(=O)c1cncc(C#N)c1

| conformer | shape | energy above the lowest (kcal/mol) |
| --- | --- | --- |
| 1 | C1-C2-C4-C5 0° | 0.00 |
| 2 | C1-C2-C4-C5 180° | 0.48 |

17
CC(=O)c1cncc(C#N)c1 conformer 1, 0.00 kcal/mol
C 1.2549 1.1923 2.3192
C 0.1743 1.3061 1.2791
O -0.5941 2.2435 1.2559
C 0.0542 0.2242 0.2492
C 0.9002 -0.8817 0.2076
N 0.8128 -1.8555 -0.7045
C -0.1435 -1.7495 -1.6198
C -1.0456 -0.6793 -1.6660
C -2.0488 -0.6356 -2.6889
N -2.8533 -0.6066 -3.5207
C -0.9448 0.3255 -0.7140
H 1.1219 0.2851 2.9088
H 1.2082 2.0603 2.9679
H 2.2362 1.1384 1.8478
H 1.6898 -0.9997 0.9375
H -0.2077 -2.5408 -2.3548
H -1.6147 1.1732 -0.7043

17
CC(=O)c1cncc(C#N)c1 conformer 2, 0.48 kcal/mol
C -2.0054 -1.6545 -0.6570
C -1.3880 -1.2038 0.6392
O -1.7913 -1.6015 1.7109
C -0.2449 -0.2368 0.5833
C 0.3332 0.1944 1.7815
N 1.3518 1.0498 1.8517
C 1.8402 1.5169 0.7032
C 1.3363 1.1519 -0.5458
C 1.9112 1.6950 -1.7402
N 2.3764 2.1342 -2.7052
C 0.2713 0.2550 -0.6070
H -1.2621 -2.1510 -1.2810
H -2.8153 -2.3420 -0.4378
H -2.3891 -0.8008 -1.2157
H -0.0608 -0.1803 2.7161
H 2.6666 2.2119 0.7702
H -0.1301 -0.0384 -1.5661

CC(=O)c1cncc(C(C)(C)C)c1

| conformer | shape | energy above the lowest (kcal/mol) |
| --- | --- | --- |
| 1 | C1-C2-C4-C5 0°; C7-C8-C9-C10 180° | 0.00 |
| 2 | C1-C2-C4-C5 0°; C7-C8-C9-C10 0° | 0.07 |
| 3 | C1-C2-C4-C5 180°; C7-C8-C9-C10 0° | 1.03 |
| 4 | C1-C2-C4-C5 180°; C7-C8-C9-C10 180° | 1.04 |

CC(=O)c1cncc(C(C)C)c1

| conformer | shape | energy above the lowest (kcal/mol) |
| --- | --- | --- |
| 1 | C1-C2-C4-C5 0°; C7-C8-C9-C10 118° | 0.00 |
| 2 | C1-C2-C4-C5 0°; C7-C8-C9-C10 62° | 0.40 |
| 3 | C1-C2-C4-C5 180°; C7-C8-C9-C10 -118° | 0.96 |
| 4 | C1-C2-C4-C5 -180°; C7-C8-C9-C10 -63° | 1.37 |